Relaxed molecules: calculated positions (Å); atoms in the order of the SMILES, hydrogens last

## C=C[C@H](O/C=C\[S@@](C)=O)C(=O)O

atom,x (Å),y (Å),z (Å)
C1,-1.542,0.424,-2.856
C2,-0.944,0.640,-1.687
C3,0.463,0.213,-1.408
O4,0.563,-0.533,-0.182
C5,-0.425,-1.410,0.089
C6,-0.935,-1.471,1.321
S7,-0.610,-0.203,2.522
C8,1.070,-0.664,2.953
O9,-0.511,1.108,1.810
C10,1.351,1.443,-1.210
O11,2.039,1.860,-2.102
O12,1.271,2.030,-0.024
H13,-2.545,0.778,-3.043
H14,-1.036,-0.096,-3.657
H15,-1.444,1.168,-0.883
H16,0.874,-0.367,-2.235
H17,-0.754,-2.056,-0.717
H18,-1.679,-2.207,1.587
H19,1.052,-1.659,3.392
H20,1.682,-0.639,2.056
H21,1.415,0.066,3.682
H22,0.650,1.574,0.591

Bonds of each atom but hydrogen, with their lengths:
C1: C2 1.331, H13 1.080, H14 1.081
C2: C1 1.331, C3 1.497, H15 1.084
C3: C2 1.497, O4 1.439, C10 1.530, H16 1.091
O4: C3 1.439, C5 1.349
C5: O4 1.349, C6 1.335, H17 1.084
C6: C5 1.335, S7 1.776, H18 1.080
S7: C6 1.776, C8 1.795, O9 1.495
C8: S7 1.795, H19 1.088, H20 1.086, H21 1.088
O9: S7 1.495
C10: C3 1.530, O11 1.201, O12 1.326
O11: C10 1.201
O12: C10 1.326, H22 0.986

Double bonds: C1=C2, C5=C6, S7=O9, C10=O11

Angles: C1–C2–C3 123°, C2–C3–O4 112°, C2–C3–C10 110°, O4–C3–C10 105°, C3–O4–C5 117°, O4–C5–C6 120°, C5–C6–S7 121°, C6–S7–C8 99°, C6–S7–O9 108°, C8–S7–O9 106°, C3–C10–O11 121°, C3–C10–O12 116°, O11–C10–O12 123°

## C=CO[C@H](/C=C\C)C(C)C

atom,x (Å),y (Å),z (Å)
C1,-1.999,1.742,1.266
C2,-2.411,0.489,1.061
O3,-1.741,-0.540,0.491
C4,-0.408,-0.283,0.036
C5,-0.472,0.475,-1.255
C6,0.258,1.535,-1.609
C7,1.307,2.219,-0.789
C8,0.268,-1.647,-0.110
C9,0.220,-2.415,1.203
C10,1.710,-1.477,-0.572
H11,-2.674,2.421,1.759
H12,-1.037,2.114,0.954
H13,-3.396,0.164,1.367
H14,0.120,0.281,0.811
H15,-1.200,0.084,-1.957
H16,0.085,1.955,-2.593
H17,2.280,2.149,-1.279
H18,1.079,3.281,-0.687
H19,1.407,1.793,0.206
H20,-0.289,-2.203,-0.871
H21,-0.802,-2.553,1.547
H22,0.684,-3.395,1.088
H23,0.770,-1.875,1.976
H24,2.188,-2.451,-0.680
H25,1.774,-0.957,-1.526
H26,2.282,-0.908,0.164

Bonds of each atom but hydrogen, with their lengths:
C1: C2 1.335, H11 1.077, H12 1.078
C2: C1 1.335, O3 1.354, H13 1.081
O3: C2 1.354, C4 1.432
C4: O3 1.432, C5 1.498, C8 1.529, H14 1.094
C5: C4 1.498, C6 1.335, H15 1.084
C6: C5 1.335, C7 1.497, H16 1.084
C7: C6 1.497, H17 1.092, H18 1.091, H19 1.087
C8: C4 1.529, C9 1.522, C10 1.524, H20 1.095
C9: C8 1.522, H21 1.087, H22 1.090, H23 1.092
C10: C8 1.524, H24 1.090, H25 1.088, H26 1.092

Double bonds: C1=C2, C5=C6

Angles: C1–C2–O3 129°, C2–O3–C4 117°, O3–C4–C5 109°, O3–C4–C8 106°, C5–C4–C8 113°, C4–C5–C6 127°, C5–C6–C7 127°, C4–C8–C9 111°, C4–C8–C10 110°, C9–C8–C10 110°

## O=C(O)[C@H](Cc1ccc([N+](=O)[O-])cc1)[C@H]1CO1

atom,x (Å),y (Å),z (Å)
O1,0.230,-0.510,-2.657
C2,0.480,-1.353,-1.837
O3,0.168,-2.653,-2.006
C4,1.207,-1.125,-0.530
C5,1.160,0.343,-0.118
C6,-0.198,0.727,0.405
C7,-1.131,1.365,-0.413
C8,-2.393,1.690,0.068
C9,-2.707,1.365,1.378
N10,-4.038,1.704,1.892
O11,-4.811,2.273,1.135
O12,-4.295,1.397,3.047
C13,-1.804,0.732,2.219
C14,-0.549,0.419,1.721
C15,2.615,-1.676,-0.679
C16,3.764,-0.836,-1.007
O17,3.544,-1.306,0.331
H18,-0.263,-2.725,-2.868
H19,0.709,-1.738,0.226
H20,1.910,0.497,0.658
H21,1.413,0.966,-0.975
H22,-0.869,1.597,-1.436
H23,-3.126,2.184,-0.550
H24,-2.090,0.503,3.234
H25,0.172,-0.067,2.365
H26,2.655,-2.725,-0.952
H27,4.616,-1.275,-1.509
H28,3.627,0.229,-1.141

Bonds of each atom but hydrogen, with their lengths:
O1: C2 1.202
C2: O1 1.202, O3 1.348, C4 1.513
O3: C2 1.348, H18 0.966
C4: C2 1.513, C5 1.525, C15 1.519, H19 1.093
C5: C4 1.525, C6 1.505, H20 1.090, H21 1.089
C6: C5 1.505, C7 1.395, C14 1.396
C7: C6 1.395, C8 1.389, H22 1.081
C8: C7 1.389, C9 1.386, H23 1.079
C9: C8 1.386, N10 1.467, C13 1.387
N10: C9 1.467, O11 1.222, O12 1.222
O11: N10 1.222
O12: N10 1.222
C13: C9 1.387, C14 1.386, H24 1.079
C14: C6 1.396, C13 1.386, H25 1.082
C15: C4 1.519, C16 1.461, O17 1.421, H26 1.085
C16: C15 1.461, O17 1.435, H27 1.082, H28 1.082
O17: C15 1.421, C16 1.435

Double bonds: O1=C2, N10=O11
Aromatic bonds: C6:C7, C6:C14, C7:C8, C8:C9, C9:C13, C13:C14

Angles: O1–C2–O3 123°, O1–C2–C4 126°, O3–C2–C4 111°, C2–C4–C5 111°, C2–C4–C15 108°, C5–C4–C15 114°, C4–C5–C6 112°, C5–C6–C7 121°, C5–C6–C14 120°, C7–C6–C14 119°, C6–C7–C8 121°, C7–C8–C9 119°, C8–C9–N10 119°, C8–C9–C13 122°, N10–C9–C13 119°, C9–N10–O11 118°, C9–N10–O12 118°, O11–N10–O12 125°, C9–C13–C14 118°, C6–C14–C13 121°, C4–C15–C16 123°, C4–C15–O17 116°, C16–C15–O17 60°, C15–C16–O17 59°, C15–O17–C16 62°

## C/C(=C\C(F)(F)F)[N+](=O)[O-]

atom,x (Å),y (Å),z (Å)
C1,0.172,-0.924,1.210
C2,-0.529,-0.079,0.208
C3,-0.030,0.612,-0.811
C4,1.433,0.640,-1.129
F5,2.159,1.143,-0.123
F6,1.918,-0.580,-1.387
F7,1.658,1.397,-2.202
N8,-2.003,-0.006,0.380
O9,-2.652,0.673,-0.399
O10,-2.466,-0.646,1.312
H11,1.239,-0.925,1.018
H12,-0.014,-0.547,2.212
H13,-0.205,-1.943,1.169
H14,-0.679,1.183,-1.456

Bonds of each atom but hydrogen, with their lengths:
C1: C2 1.486, H11 1.084, H12 1.087, H13 1.087
C2: C1 1.486, C3 1.328, N8 1.486
C3: C2 1.328, C4 1.497, H14 1.079
C4: C3 1.497, F5 1.339, F6 1.338, F7 1.332
F5: C4 1.339
F6: C4 1.338
F7: C4 1.332
N8: C2 1.486, O9 1.220, O10 1.222
O9: N8 1.220
O10: N8 1.222

Double bonds: C2=C3, N8=O9

Angles: C1–C2–C3 129°, C1–C2–N8 115°, C3–C2–N8 116°, C2–C3–C4 123°, C3–C4–F5 112°, C3–C4–F6 112°, C3–C4–F7 110°, F5–C4–F6 107°, F5–C4–F7 107°, F6–C4–F7 108°, C2–N8–O9 119°, C2–N8–O10 116°, O9–N8–O10 125°